Geometry, computed (isolated molecules, Å, at the energy minimum)

36
C12H13ClN6O4
H -0.919 -3.534 0.959
C -0.827 -0.925 0.349
H 0.882 -5.049 -0.018
N 0.813 2.358 -0.182
N 3.997 2.701 -2.642
N 2.949 2.351 -1.908
H -2.314 0.480 3.991
O 0.154 -1.817 0.402
H -3.136 0.397 1.013
H -4.115 2.718 0.846
H -1.141 -4.354 -1.427
Cl -0.249 4.081 1.535
N -3.138 1.258 1.555
H 2.522 2.978 -1.240
N 4.278 1.693 -3.436
H -1.811 2.411 2.605
O -3.296 2.295 0.578
C -1.838 1.427 2.146
H -0.587 0.462 3.599
C 0.666 1.025 -0.489
C -0.291 0.457 0.323
H 3.416 -0.232 -3.739
C -1.589 0.358 3.190
H -0.195 -2.879 -1.969
N -0.755 1.471 1.133
C -0.245 -3.167 0.201
O -2.006 -1.192 0.346
C 1.384 0.392 -1.615
C 0.815 -4.034 -0.375
O 1.043 -0.694 -2.049
C 3.390 0.701 -3.205
C -0.047 2.576 0.775
H 1.751 -3.551 -0.605
H -1.705 -0.642 2.780
C 2.517 1.105 -2.217
C -0.377 -3.624 -1.211
SMILES: C[C@H](NO)n1c(Cl)nc(C(=O)c2cnn[nH]2)c1C(=O)OC1CC1

50
C13H26FN3O6S
C -0.143 2.757 2.336
N -0.155 -3.923 0.350
C -0.235 -3.927 -2.067
C 1.597 0.906 -0.159
H -0.252 1.675 2.363
S 0.334 2.209 -0.236
C -1.291 -2.019 -0.743
C -1.548 3.374 2.285
O -0.839 -3.496 1.546
H -1.894 3.425 1.253
H 1.550 2.646 3.642
H 1.445 -3.561 -3.324
H 2.684 0.170 -3.359
O 1.386 0.183 1.016
H 0.023 3.051 4.458
O 0.622 3.075 -1.338
H 0.675 -3.335 0.348
H -2.564 1.222 1.498
H -0.340 0.123 -2.100
C 1.699 0.042 -1.428
C -2.520 2.525 3.096
O -0.083 -1.279 -0.620
H 3.117 1.456 -2.247
H 2.408 -0.741 -1.137
H -1.905 -4.064 -0.729
F -1.520 4.658 2.777
N 0.633 3.046 1.128
O -2.847 2.790 4.231
H 0.837 4.017 0.933
H -1.888 -1.803 0.141
H -0.884 -4.307 2.055
H 2.523 1.470 -0.040
H -3.478 0.741 2.897
C 0.533 -1.658 -2.950
H -0.959 -3.931 -2.886
C 0.624 3.211 3.565
H 1.695 -2.991 -1.694
H 1.245 -1.265 -3.673
O -0.954 1.577 -0.122
H -1.850 -1.701 -1.626
C 0.385 -0.645 -1.809
H 0.856 4.272 3.504
H 1.554 1.495 -3.043
C 2.292 0.835 -2.593
H -0.416 -1.737 -3.485
N -2.938 1.431 2.409
C 0.951 -3.057 -2.492
H 0.707 -0.474 0.794
C -0.967 -3.508 -0.794
H 0.096 -4.957 -1.931
SMILES: C[C@H]([C@H]1CCC[C@@H](NO)CO1)[C@H](O)S(=O)(=O)N[C@@H](C)[C@H](F)C(N)=O

48
C16H27NO2SSi
H -0.434 -0.073 -0.246
N -1.932 -0.760 -2.537
H 1.412 0.423 3.594
O -3.009 0.715 -0.790
C 1.132 0.516 2.543
C 1.902 1.155 -0.861
Si 1.789 2.119 1.832
H 0.682 1.464 -2.631
H -3.090 -1.955 0.795
H -0.846 2.065 0.774
H 0.008 3.570 2.775
H 1.406 3.515 3.845
H -0.675 2.913 -0.755
H -2.262 -0.631 -3.484
H -1.616 -2.594 2.677
H 4.063 3.059 1.524
H 1.558 3.229 -0.338
H 1.448 4.511 2.391
C 0.799 0.731 -1.831
C -0.428 0.778 -0.931
C -2.706 -3.029 -2.874
H 0.958 -0.250 -2.274
H 0.714 -3.302 2.237
C -1.247 -2.645 1.662
C -2.518 -1.924 -1.847
C 1.258 2.246 0.035
C -2.081 -2.296 0.603
C 3.657 2.128 1.923
H -3.378 -2.705 -3.669
C 0.533 -3.091 0.105
C -0.303 -2.746 -0.949
H 1.529 -0.354 2.018
C -0.279 2.093 -0.157
S -1.976 0.709 -1.782
H 2.794 1.515 -1.371
H 0.073 -2.767 -1.964
H 0.043 0.465 2.486
O -1.978 1.677 -2.837
H 1.551 -3.396 -0.092
H -3.488 -1.653 -1.427
C 0.061 -3.041 1.415
H 4.001 2.030 2.953
H -1.753 -3.313 -3.318
C -1.618 -2.346 -0.708
H -3.138 -3.906 -2.396
C 1.099 3.561 2.799
H 4.086 1.305 1.349
H 2.200 0.284 -0.269
SMILES: C[C@H](NS(=O)(=O)[C@H]1CC[C@H]([Si](C)(C)C)C1)c1ccccc1

32
C13H14N2O2S
O 0.644 -1.778 3.093
H 1.548 3.353 0.424
H 2.225 0.964 0.583
C 0.487 0.417 1.704
C 0.921 2.647 0.949
C 0.091 -0.802 -1.303
C 0.107 1.628 -2.532
H -0.452 -2.873 1.246
C 0.159 -2.151 -0.631
H -0.753 -4.108 -0.747
H -0.621 -3.266 -2.295
H 0.145 2.590 -3.026
C -0.702 0.825 2.304
C -1.077 2.157 2.215
H -1.312 0.105 2.831
H -1.851 -2.771 -1.126
C -1.049 -0.005 -1.227
H -1.901 1.884 -1.811
H 2.096 -0.891 -2.058
C -1.042 1.230 -1.854
O 2.253 -1.400 1.230
C -0.268 3.066 1.534
H -1.996 2.489 2.677
S 0.942 -1.282 1.787
C 1.308 1.313 1.034
C 1.184 -0.306 -2.003
H 1.174 -2.538 -0.750
H -0.566 4.103 1.466
H -1.911 -0.338 -0.665
N 1.210 0.883 -2.613
N -0.160 -2.012 0.799
C -0.831 -3.136 -1.235
SMILES: C[C@H](NS(=O)(=O)c1ccccc1)c1cccnc1

36
C14H13F3N2O3S
C 3.274 0.245 -0.491
N 0.849 -3.152 -1.218
C 1.043 3.204 -1.208
O -1.177 -0.281 -0.531
H -3.646 0.679 -0.901
H 3.115 1.779 -1.976
C -1.334 -2.528 0.423
C 1.573 1.970 -0.512
H 3.172 -1.161 1.127
H -4.161 0.499 0.787
O -0.352 3.480 1.507
F -0.295 3.187 -1.337
H 1.188 -0.090 2.150
S -0.407 2.061 1.519
O -0.499 1.318 2.733
H -3.724 -0.927 -0.177
C 1.028 1.427 0.665
C -0.770 -3.803 0.421
H 4.139 -0.209 -0.951
C 1.617 0.307 1.243
C -2.055 0.258 0.466
H 0.762 -5.051 -0.422
H -1.175 -4.578 1.055
C 2.694 1.367 -1.073
F 1.530 3.300 -2.450
C 0.309 -4.070 -0.404
C -3.492 0.118 0.020
F 1.374 4.323 -0.574
H -1.870 -0.237 1.419
C 0.315 -1.939 -1.214
H 0.755 -1.192 -1.864
H -1.831 2.220 -0.183
N -1.726 1.645 0.642
C -0.772 -1.573 -0.412
C 2.736 -0.285 0.669
H -2.183 -2.311 1.054
SMILES: C[C@H](NS(=O)(=O)c1ccccc1C(F)(F)F)Oc1cccnc1

37
C13H18N2O3S
H -2.123 0.971 0.066
H -1.860 -1.580 -3.627
N 0.787 0.599 -0.675
H -1.187 -0.942 0.430
C 0.295 -3.010 -1.396
H 0.170 1.375 -0.865
S -1.035 -4.513 -2.959
O -0.488 2.900 0.640
H 1.526 -1.954 0.018
C -0.085 2.334 1.880
C -0.630 -0.542 -2.229
H -0.994 0.433 -2.525
H 2.011 -0.204 0.774
C -0.649 -2.922 -2.424
C 0.535 0.930 1.814
H -2.079 3.747 -0.244
C -1.861 2.849 0.327
O -2.191 1.769 -0.484
H 1.196 0.886 2.690
C 0.609 -4.385 -1.153
H 0.661 3.020 2.280
N -0.010 -5.268 -1.894
C 0.342 -0.603 -1.188
H -0.936 -0.024 3.034
O -1.508 -0.366 1.134
H 3.009 1.993 1.456
H 0.100 -1.148 2.164
H 1.314 -4.734 -0.410
C 2.500 1.845 0.502
H 3.241 1.596 -0.255
H -0.932 2.328 2.575
H 2.022 2.780 0.216
C 0.788 -1.851 -0.764
C 1.470 0.726 0.602
C -1.122 -1.668 -2.843
C -0.450 -0.208 2.076
H -2.439 2.841 1.257
SMILES: C[C@H](Nc1ccc2sncc2c1)[C@H](CO)COCO